# Calculated deprotonation enthalpies of CC#CC=NCC(C)=O (gas phase, 298.15 K, ±0.5 kcal/mol)

ion formed: atom; deprotonation enthalpy (kcal/mol)
CC#CC=N[CH-]C(C)=O: C; 345.4
[CH2-]C(=O)CN=CC#CC: C; 362.5